# Conformers of CN(C)[C@@H]1CCC[C@H]([C@H](CO)NC(=O)Nc2ccccc2)CC1, calculated (isolated molecules, atoms numbered as in the SMILES, hydrogens last, ±0.4 kJ/mol)

conformer: shape, ΔE (kJ/mol)
1: C1-N2-C4-C5 -60°; C7-C8-C9-C10 -75°; C8-C9-C10-O11 146°; C9-C10-O11-H41 56°; C8-C9-N12-C13 -174°; hydrogen bond O11-H···O14 1.85 Å, 0.00
2: C1-N2-C4-C5 -175°; C7-C8-C9-C10 69°; C8-C9-C10-O11 178°; C9-C10-O11-H41 77°; C8-C9-N12-C13 -125°; hydrogen bond N15-H···O11 2.14 Å, 7.31
3: C1-N2-C4-C5 -57°; C7-C8-C9-C10 76°; C8-C9-C10-O11 -71°; C9-C10-O11-H41 -165°; C8-C9-N12-C13 -142°, 8.46
4: C1-N2-C4-C5 -61°; C7-C8-C9-C10 161°; C8-C9-C10-O11 151°; C9-C10-O11-H41 35°; C8-C9-N12-C13 -162°; hydrogen bond O11-H···O14 1.89 Å, 11.09
5: C1-N2-C4-C5 63°; C7-C8-C9-C10 164°; C8-C9-C10-O11 171°; C9-C10-O11-H41 -81°; C8-C9-N12-C13 60°, 14.73